Calculated bond strengths (gas phase, 298.15 K, ±0.02 eV):

**CC(C)(C)C1CCSC1**

bond: radicals formed | bond dissociation enthalpy (eV)
C-H: [CH2]C(C)(C)C1CCSC1 + [H] | 4.424
C-H: CC(C)(C)C1[CH]CSC1 + [H] | 4.247
C-H: CC(C)(C)[C]1CCSC1 + [H] | 4.166
C-H: CC(C)(C)C1C[CH]SC1 + [H] | 3.959
C-H: CC(C)(C)C1[CH]SCC1 + [H] | 3.924
C-C: [CH3] + C[C](C)C1CCSC1 | 3.739
C-C: C[C](C)C + [CH]1CCSC1 | 3.618

**ONC1CSC(F)S1**

C-F: ONC1CS[CH]S1 + [F] | 4.403
C-H: ONC1CS[C](F)S1 + [H] | 4.145
C-H: ONC1[CH]SC(F)S1 + [H] | 4.065
C-H: ON[C]1CSC(F)S1 + [H] | 4.025
N-H: O[N]C1CSC(F)S1 + [H] | 3.621
O-H: [O]NC1CSC(F)S1 + [H] | 3.324
C-N: [NH]O + FC1S[CH]CS1 | 2.844
N-O: [OH] + [NH]C1CSC(F)S1 | 2.772

**O=C(O)CC=CC(=O)OCCc1ccccc1**

C-H: O=C(O)CC=CC(=O)OCCc1cc[c]cc1 + [H] | 4.906
C-H: O=C(O)CC=CC(=O)OCCc1[c]cccc1 + [H] | 4.882
C-H: O=C(O)CC=CC(=O)OCCc1c[c]ccc1 + [H] | 4.840
C-H: O=C(O)CC=[C]C(=O)OCCc1ccccc1 + [H] | 4.793
O-H: [O]C(=O)CC=CC(=O)OCCc1ccccc1 + [H] | 4.774
C-O: O=[C]CC=CC(=O)OCCc1ccccc1 + [OH] | 4.737
C-H: O=C(O)C[C]=CC(=O)OCCc1ccccc1 + [H] | 4.698
C-C: [CH]=CCC(=O)O + O=[C]OCCc1ccccc1 | 4.583
C-C: [CH2]COC(=O)C=CCC(=O)O + [c]1ccccc1 | 4.516
C-O: O=[C]C=CCC(=O)O + [O]CCc1ccccc1 | 4.331
C-H: O=C(O)CC=CC(=O)O[CH]Cc1ccccc1 + [H] | 4.269
C-C: [CH2]C(=O)O + [CH]=CC(=O)OCCc1ccccc1 | 4.255
C-O: [O]C(=O)C=CCC(=O)O + [CH2]Cc1ccccc1 | 3.941
C-H: O=C(O)CC=CC(=O)OC[CH]c1ccccc1 + [H] | 3.901
C-H: O=C(O)[CH]C=CC(=O)OCCc1ccccc1 + [H] | 3.539
C-C: [CH2]OC(=O)C=CCC(=O)O + [CH2]c1ccccc1 | 3.401
C-C: O=[C]O + [CH2]C=CC(=O)OCCc1ccccc1 | 3.256

**COP(=O)(OC)C(C)C**

O-P: C[O] + CO[P](=O)C(C)C | 4.734
C-H: [CH2]C(C)P(=O)(OC)OC + [H] | 4.381
C-H: [CH2]OP(=O)(OC)C(C)C + [H] | 4.268
C-H: COP(=O)(OC)[C](C)C + [H] | 4.111
C-O: [CH3] + COP([O])(=O)C(C)C | 3.882
C-P: CO[P](=O)OC + C[CH]C | 3.875
C-C: C[CH]P(=O)(OC)OC + [CH3] | 3.784

**O=C(O)CCC(F)S**

O-H: [O]C(=O)CCC(F)S + [H] | 4.801
C-O: O=[C]CCC(F)S + [OH] | 4.771
C-F: O=C(O)CC[CH]S + [F] | 4.686
C-H: O=C(O)C[CH]C(F)S + [H] | 4.394
C-H: O=C(O)CC[C](F)S + [H] | 4.189
C-H: O=C(O)[CH]CC(F)S + [H] | 4.134
C-C: O=[C]O + [CH2]CC(F)S | 4.062
C-C: [CH2]CC(=O)O + F[CH]S | 3.875
S-H: O=C(O)CCC(F)[S] + [H] | 3.801
C-C: [CH2]C(=O)O + [CH2]C(F)S | 3.764
C-S: O=C(O)CC[CH]F + [SH] | 3.286

**O=C(O)CCOC(=O)OCc1ccccc1**

C-H: O=C(O)CCOC(=O)OCc1[c]cccc1 + [H] | 4.907
C-H: O=C(O)CCOC(=O)OCc1c[c]ccc1 + [H] | 4.889
C-H: O=C(O)CCOC(=O)OCc1cc[c]cc1 + [H] | 4.888
O-H: [O]C(=O)CCOC(=O)OCc1ccccc1 + [H] | 4.770
C-O: O=[C]CCOC(=O)OCc1ccccc1 + [OH] | 4.746
C-O: O=[C]OCCC(=O)O + [O]Cc1ccccc1 | 4.458
C-C: [CH2]OC(=O)OCCC(=O)O + [c]1ccccc1 | 4.442
C-O: [O]CCC(=O)O + O=[C]OCc1ccccc1 | 4.429
C-H: O=C(O)C[CH]OC(=O)OCc1ccccc1 + [H] | 4.301
C-H: O=C(O)[CH]COC(=O)OCc1ccccc1 + [H] | 4.159
C-C: O=[C]O + [CH2]COC(=O)OCc1ccccc1 | 4.048
C-O: [CH2]CC(=O)O + [O]C(=O)OCc1ccccc1 | 3.871
C-H: O=C(O)CCOC(=O)O[CH]c1ccccc1 + [H] | 3.758
C-C: [CH2]C(=O)O + [CH2]OC(=O)OCc1ccccc1 | 3.730
C-O: [O]C(=O)OCCC(=O)O + [CH2]c1ccccc1 | 3.352

**COc1ccc2c(CN)c[nH]c2c1**

C-H: COc1ccc2c(CN)[c][nH]c2c1 + [H] | 5.174
C-H: COc1[c]c2[nH]cc(CN)c2cc1 + [H] | 4.930
C-H: COc1[c]cc2c(CN)c[nH]c2c1 + [H] | 4.912
C-H: COc1c[c]c2c(CN)c[nH]c2c1 + [H] | 4.880
C-C: COc1ccc2[c]c[nH]c2c1 + [CH2]N | 4.446
C-O: C[O] + NCc1c[nH]c2c[c]ccc12 | 4.390
N-H: COc1ccc2c(C[NH])c[nH]c2c1 + [H] | 4.342
C-H: [CH2]Oc1ccc2c(CN)c[nH]c2c1 + [H] | 4.211
N-H: COc1ccc2c(c1)[N]C=C2CN + [H] | 3.842
C-H: COc1ccc2c([CH]N)c[nH]c2c1 + [H] | 3.576
C-N: [CH2]c1c[nH]c2cc(OC)ccc12 + [NH2] | 3.146
C-O: [CH3] + NCc1c[nH]c2cc([O])ccc12 | 2.595

**CC(C)c1ccc2ccc(C3CC3)cc2n1**

C-H: CC(C)c1ccc2ccc(C3CC3)[c]c2n1 + [H] | 4.968
C-C: CC(C)c1ccc2cc[c]cc2n1 + [CH]1CC1 | 4.900
C-H: CC(C)c1[c]cc2ccc(C3CC3)cc2n1 + [H] | 4.883
C-H: CC(C)c1ccc2[c]cc(C3CC3)cc2n1 + [H] | 4.881
C-H: CC(C)c1ccc2c[c]c(C3CC3)cc2n1 + [H] | 4.868
C-H: CC(C)c1c[c]c2ccc(C3CC3)cc2n1 + [H] | 4.858
C-H: CC(C)c1ccc2ccc(C3[CH]C3)cc2n1 + [H] | 4.693
C-H: [CH2]C(C)c1ccc2ccc(C3CC3)cc2n1 + [H] | 4.447
C-H: CC(C)c1ccc2ccc([C]3CC3)cc2n1 + [H] | 4.206
C-C: C[CH]C + [c]1ccc2ccc(C3CC3)cc2n1 | 4.195
C-H: C[C](C)c1ccc2ccc(C3CC3)cc2n1 + [H] | 3.764
C-C: [CH3] + C[CH]c1ccc2ccc(C3CC3)cc2n1 | 3.312